**Bonds broken and formed (calculated, gas phase, 298.15 K, bond dissociation enthalpies in kcal/mol, ±0.5 kcal/mol)**

Nc1ccc(S)s1 + methane (C) -> CSc1ccc(N)s1 + hydrogen ([H][H]); broken S-H in Nc1ccc(S)s1 70.0, C-H in methane (C) 104.7; formed S-C in CSc1ccc(N)s1 57.2, H-H in hydrogen ([H][H]) 104.1; ΔH 174.7 - 161.3 = 13.4 kcal/mol